**Computed bonds broken and formed (gas phase, 298.15 K, bond dissociation enthalpies in kJ/mol, ±1.9 kJ/mol)**

CC(C)(C)C=O + OO → CC(C)(C=O)CO + O
Broken: C-H in CC(C)(C)C=O 425.0, O-O in OO 209.5
Formed: C-O in CC(C)(C=O)CO 401.3, H-O in O 496.4
ΔH = 634.5 - 897.7 = -263.2 kJ/mol

COC=O + ClCl → CCl + O=COCl
Broken: C-O in COC=O 377.4, Cl-Cl in ClCl 242.0
Formed: C-Cl in CCl 349.7, O-Cl in O=COCl 207.0
ΔH = 619.4 - 556.7 = 62.7 kJ/mol

O=CCC(=O)O + OO → O=C(O)CO + O=CO
Broken: C-C in O=CCC(=O)O 324.1, O-O in OO 209.5
Formed: C-O in O=C(O)CO 379.1, C-O in O=CO 456.8
ΔH = 533.6 - 835.9 = -302.3 kJ/mol